**Effects of one substituent (computed, gas phase, 298.15 K, machine-learned potential, ±0.6 kcal/mol)**

**Addition of hydrogen cyanide to the carbonyl group with C#N**

substituent	molecule	product	reaction enthalpy (kcal/mol)
4-fluorophenyl	CC(CC=O)c1ccc(F)cc1	CC(CC(O)C#N)c1ccc(F)cc1	-14.6
4-(trifluoromethyl)phenyl	CC(CC=O)c1ccc(C(F)(F)F)cc1	CC(CC(O)C#N)c1ccc(C(F)(F)F)cc1	-14.2
methyl	CC(C)CC=O	CC(C)CC(O)C#N	-12.9
propargyl	C#CCC(C)CC=O	C#CCC(C)CC(O)C#N	-12.8
dihydroxyboryl	CC(CC=O)B(O)O	CC(CC(O)C#N)B(O)O	-12.1

**Bond dissociation enthalpy**

substituent	molecule	product	bond dissociation enthalpy (kcal/mol)
isopropyl	CC(C)c1cc2ccc(C=O)cc2o1	CC(C)c1[c]c2ccc(C=O)cc2o1 + [H]	120.2
dimethylamino	CN(C)c1cc2ccc(C=O)cc2o1	CN(C)c1[c]c2ccc(C=O)cc2o1 + [H]	120.8
formyl	O=Cc1ccc2cc(C=O)oc2c1	O=Cc1ccc2[c]c(C=O)oc2c1 + [H]	121.1
acetamido	CC(=O)Nc1cc2ccc(C=O)cc2o1	CC(=O)Nc1[c]c2ccc(C=O)cc2o1 + [H]	121.5
chloro	O=Cc1ccc2cc(Cl)oc2c1	O=Cc1ccc2[c]c(Cl)oc2c1 + [H]	121.7

substituent	molecule	product	bond dissociation enthalpy (kcal/mol)
methylsulfonyl	CS(=O)(=O)N1CCC(C#N)CC1=O	CS(=O)(=O)N1CCC(C#N)[CH]C1=O + [H]	95.2
ethynyl	C#CN1CCC(C#N)CC1=O	C#CN1CCC(C#N)[CH]C1=O + [H]	95.2
dimethylamino	CN(C)N1CCC(C#N)CC1=O	CN(C)N1CCC(C#N)[CH]C1=O + [H]	96.0
methyl	CN1CCC(C#N)CC1=O	CN1CCC(C#N)[CH]C1=O + [H]	96.0
bromo	N#CC1CCN(Br)C(=O)C1	N#CC1[CH]C(=O)N(Br)CC1 + [H]	96.2